# Geometry (computed, isolated molecules, Å, at the energy minimum)

34
C13H19NO
H -2.294 -1.304 0.048
H 2.913 1.257 5.347
C -0.552 1.759 -2.504
C 1.254 -0.113 1.448
H 3.572 -1.744 2.308
H -1.698 -0.063 -4.109
H 1.456 -0.853 0.689
C 2.926 0.592 4.504
H 0.037 1.447 2.145
C 3.708 -0.455 4.154
H 0.335 -2.651 -0.763
H 4.537 -0.845 4.717
H 0.484 1.497 -2.725
C 0.222 0.745 1.342
N -0.630 0.889 0.268
C -1.308 -0.505 -3.191
C -0.665 -0.083 -0.813
H -0.287 -0.837 -3.386
O 1.970 0.814 3.556
C 3.206 -0.923 2.898
C 2.150 -0.121 2.578
H -0.546 2.525 -1.731
H -3.243 1.308 -2.706
H 0.374 -0.285 -1.090
H -2.869 1.710 -1.042
C -1.289 -1.374 -0.356
H -1.517 1.304 0.495
H -1.906 -1.382 -2.951
C -1.339 0.526 -2.065
C -2.791 0.921 -1.792
H -1.155 -3.452 -0.019
H -3.387 0.069 -1.464
H -0.993 2.181 -3.408
C -0.673 -2.554 -0.379

Structure: C=C[C@H](N/C=C/c1ccco1)C(C)(C)C

34
C13H19NO
H -0.606 -3.467 -0.911
C -0.512 1.157 2.700
H -1.510 -2.662 1.170
H 1.438 -1.479 1.605
H 3.409 0.795 -2.317
C -1.044 -0.514 0.916
H -0.470 -2.266 3.107
C -0.758 -1.236 3.313
H 2.919 1.723 -4.838
C -1.038 1.132 -2.393
O 1.349 0.872 -2.101
H 0.192 1.966 -4.955
H -1.570 1.312 2.919
C 1.236 -0.491 2.019
H 0.401 0.281 -0.370
C -0.261 -0.275 2.234
H -0.330 -0.958 4.277
H -0.111 -1.756 -1.399
H 1.659 0.260 1.351
H 1.761 -0.409 2.972
C 2.495 1.041 -2.824
H -1.823 1.419 -3.076
C 0.301 1.236 -2.909
H -2.082 -0.230 1.124
C -0.559 -2.415 -0.668
H 0.053 1.360 3.611
H -1.845 -1.194 3.406
C 0.785 1.630 -4.123
C 2.207 1.501 -4.063
H -2.454 0.658 -0.922
N -0.570 0.381 -0.119
C -1.399 0.713 -1.161
H -0.213 1.876 1.940
C -1.050 -1.961 0.484

Structure: C=C[C@H](N/C=C\c1ccco1)C(C)(C)C

34
C12H19NOSi
C 0.155 -1.401 0.969
H -3.780 -1.192 2.652
H 0.031 3.130 -2.451
O -1.165 -3.148 2.747
H -1.785 2.353 -0.453
C 2.041 -0.307 -2.922
H -0.389 1.766 -3.491
C -1.801 -2.025 2.302
H 0.664 -2.298 1.298
Si 1.443 1.166 -1.935
H -0.641 0.228 -1.020
C 0.022 1.668 0.396
C -2.035 -3.804 3.567
H -1.672 -4.716 4.001
C 0.441 2.298 -3.024
C 2.896 2.067 -1.190
C -3.056 -1.968 2.832
H 1.062 2.712 -3.820
H -1.621 -0.255 1.100
H 2.598 0.032 -3.797
H -1.140 3.326 0.980
H 2.570 2.959 -0.654
H 1.208 -0.915 -3.275
C 0.305 0.534 -0.544
H 3.434 1.430 -0.487
C -1.021 2.494 0.302
H 3.597 2.378 -1.966
C -3.205 -3.129 3.656
N 0.915 -0.589 0.147
H -4.064 -3.420 4.233
H 0.766 1.820 1.170
H 1.610 -1.095 -0.375
H 2.711 -0.951 -2.349
C -1.095 -1.149 1.400

Structure: C=C[C@H](N/C=C/c1ccco1)[Si](C)(C)C

28
C11H11F3N2O
H -1.952 -1.412 0.452
C -1.894 -3.227 -0.678
C 0.738 -3.378 -0.079
H -2.950 -3.195 -0.917
C -1.324 -2.207 0.075
F 0.169 1.102 -2.399
F 1.815 2.479 -2.618
H 1.792 -3.488 0.134
C 0.656 2.293 -2.016
H -0.874 0.200 -0.353
C 0.478 0.088 1.151
H 0.615 -5.203 -1.196
C -0.200 2.943 1.367
H 1.524 4.036 0.855
H -0.969 2.752 2.103
H -1.209 2.446 -0.444
F -0.206 3.211 -2.471
C 0.077 -4.340 -0.827
H 1.082 0.749 1.758
O 0.842 2.376 -0.696
C 0.752 3.845 1.585
H 0.770 4.407 2.506
C 0.038 -2.259 0.383
H 1.569 -1.558 1.761
N -1.222 -4.283 -1.140
N -0.513 0.736 0.422
C -0.337 2.119 0.122
C 0.733 -1.231 1.160

Structure: C=C[C@H](N/C=C\c1ccncc1)OC(F)(F)F

33
C15H15N3
C 1.472 -0.406 -3.120
H -1.727 -3.010 4.628
C 1.515 -1.573 -3.759
C -1.805 2.435 -1.625
N -1.146 3.595 -1.603
C -0.879 -2.030 2.925
H -2.885 2.503 -1.620
C -0.208 -0.892 2.461
H -0.364 -1.783 -1.951
C -1.205 -2.132 4.267
H -1.785 0.289 -1.649
H 1.980 2.346 -1.609
H 1.828 0.489 -3.614
N 0.213 -1.333 -1.262
C -0.267 -0.126 4.747
H 1.830 -0.089 -1.058
C 0.187 3.524 -1.600
C -1.186 1.190 -1.650
H -0.818 -2.324 0.216
N -0.914 -1.207 5.189
C -0.182 -1.465 0.047
C 0.959 -0.191 -1.717
H 0.765 0.220 0.883
C 0.200 1.127 -1.652
H 1.193 -2.496 -3.297
C 0.099 0.073 3.423
C 0.174 -0.667 1.071
H -0.028 0.622 5.492
C 0.897 2.331 -1.621
H -1.143 -2.841 2.260
H 0.713 4.470 -1.575
H 0.619 0.979 3.139
H 1.898 -1.630 -4.767

Structure: C=C[C@H](N/C=C/c1ccncc1)c1ccncc1

33
C15H15N3
H 2.790 4.615 3.263
H 0.483 -2.339 -4.197
C -3.482 -0.805 0.656
H -0.154 4.881 0.420
C 2.007 0.770 0.832
C -1.080 -1.093 0.037
C -0.197 -1.673 -2.273
N -0.025 -3.951 -3.030
C 1.738 2.166 1.164
C 2.221 4.123 2.485
H -3.320 -1.305 1.602
H 3.003 0.406 1.043
H -4.482 -0.461 0.440
H -2.656 -0.126 -1.156
H -1.186 -3.826 0.128
H -0.584 -5.401 -1.686
C -0.484 -4.334 -1.836
C -0.819 -3.450 -0.818
H 0.203 2.564 -0.312
C 0.109 -2.637 -3.226
C 0.773 2.950 0.522
N -0.200 0.072 0.028
H 1.481 -1.137 0.148
C 2.483 2.801 2.164
C 0.589 4.269 0.917
H -0.052 -0.624 -2.485
N 1.283 4.867 1.887
C -2.487 -0.627 -0.209
C -0.675 -2.085 -1.033
H -0.617 0.872 0.483
H -1.052 -1.608 1.005
H 3.257 2.260 2.692
C 1.132 -0.131 0.344

Structure: C=C[C@H](N/C=C\c1ccncc1)c1ccncc1